## Conformers of C[P@@](CB(O)O)[C@@]1(N)CC[C@@H](F)CCS1, computed (gas phase, atoms numbered as in the SMILES, hydrogens last, machine-learned potential, ±0.004 eV)

conformer,shape,energy above the lowest (eV)
1,C1-P2-C3-B4 -79°; P2-C3-B4-O5 145°; C3-B4-O5-H21 0°; C3-B4-O6-H22 3°; C1-P2-C7-N8 -45°,0.000
2,C1-P2-C3-B4 22°; P2-C3-B4-O5 87°; C3-B4-O5-H21 -179°; C3-B4-O6-H22 179°; C1-P2-C7-N8 -40°; hydrogen bond N8-H···O5 2.14 Å,0.088
3,C1-P2-C3-B4 -76°; P2-C3-B4-O5 76°; C3-B4-O5-H21 180°; C3-B4-O6-H22 178°; C1-P2-C7-N8 74°,0.093